Computed geometry of O=Cc1cc(NC(=O)[C@@]2([N+](=O)[O-])CCc3ncc(O)cc32)cnn1, C14H11N5O5 (isolated molecules, Å, at the energy minimum)

Rotational constants (GHz): 0.367, 0.143, 0.138

35
O=Cc1cc(NC(=O)[C@@]2([N+](=O)[O-])CCc3ncc(O)cc32)cnn1 C14H11N5O5
O -3.38 -3.09 -3.37
C -4.09 -2.14 -3.16
C -3.76 -1.09 -2.14
C -2.60 -1.19 -1.38
C -2.39 -0.17 -0.47
N -1.31 -0.05 0.40
C -0.25 -0.91 0.49
O -0.12 -1.92 -0.16
C 0.88 -0.47 1.46
N 0.27 -0.02 2.78
O 0.44 -0.70 3.77
O -0.39 1.02 2.75
C 1.88 -1.61 1.67
C 2.93 -1.43 0.56
C 2.86 0.05 0.28
N 3.77 0.73 -0.40
C 3.53 2.04 -0.57
C 2.40 2.69 -0.08
O 2.18 4.01 -0.27
C 1.44 1.96 0.62
C 1.70 0.62 0.81
C -3.38 0.83 -0.41
N -4.46 0.86 -1.17
N -4.66 -0.12 -2.05
H -5.03 -1.96 -3.70
H -1.92 -2.02 -1.51
H -1.31 0.73 1.03
H 1.40 -2.58 1.65
H 2.35 -1.46 2.64
H 3.92 -1.74 0.86
H 2.65 -1.99 -0.34
H 4.28 2.60 -1.12
H 2.90 4.39 -0.77
H 0.57 2.46 1.02
H -3.28 1.66 0.28